Conformers of COCC(F)F, computed (isolated molecules, atoms numbered as in the SMILES, hydrogens last, from a machine-learned potential, ±0.004 eV)

conformer: shape | relative energy (eV)
- 1: C1-O2-C3-C4 -176°; O2-C3-C4-F5 71° | 0.000
- 2: C1-O2-C3-C4 88°; O2-C3-C4-F5 -71° | 0.011
- 3: C1-O2-C3-C4 85°; O2-C3-C4-F5 -175° | 0.059
- 4: C1-O2-C3-C4 -180°; O2-C3-C4-F5 59° | 0.078
- 5: C1-O2-C3-C4 -82°; O2-C3-C4-F5 66° | 0.079